Computed positions (Å), relaxed molecules. Atoms in the order of the SMILES, hydrogens last

# CN(C)CC#Cc1cccs1

Bonds of each atom but hydrogen, with their lengths:
C1: N2 1.453, H12 1.099, H13 1.090, H14 1.088
N2: C1 1.453, C3 1.452, C4 1.456
C3: N2 1.452, H15 1.088, H16 1.099, H17 1.089
C4: N2 1.456, C5 1.475, H18 1.090, H19 1.091
C5: C4 1.475, C6 1.211
C6: C5 1.211, C7 1.416
C7: C6 1.416, C8 1.374, S11 1.725
C8: C7 1.374, C9 1.418, H20 1.078
C9: C8 1.418, C10 1.366, H21 1.079
C10: C9 1.366, S11 1.708, H22 1.077
S11: C7 1.725, C10 1.708

Triple bond: C5#C6
Aromatic bonds: C7:C8, C7:S11, C8:C9, C9:C10, C10:S11

atom	x (Å)	y (Å)	z (Å)
C1	-2.242	1.121	-1.599
N2	-2.604	0.979	-0.199
C3	-1.984	2.020	0.602
C4	-2.278	-0.348	0.303
C5	-0.842	-0.684	0.282
C6	0.349	-0.899	0.251
C7	1.738	-1.169	0.196
C8	2.695	-0.896	1.143
C9	3.992	-1.305	0.743
C10	3.999	-1.879	-0.497
S11	2.437	-1.928	-1.186
H12	-1.159	1.040	-1.767
H13	-2.742	0.350	-2.185
H14	-2.575	2.094	-1.955
H15	-2.334	2.990	0.255
H16	-0.887	2.003	0.546
H17	-2.278	1.900	1.644
H18	-2.644	-0.428	1.327
H19	-2.820	-1.083	-0.294
H20	2.462	-0.421	2.082
H21	4.878	-1.181	1.346
H22	4.841	-2.278	-1.037

# CC(C)c1cc(CO)n[nH]1

Bonds of each atom but hydrogen, with their lengths:
C1: C2 1.527, H11 1.090, H12 1.089, H13 1.090
C2: C1 1.527, C3 1.527, C4 1.496, H14 1.094
C3: C2 1.527, H15 1.090, H16 1.088, H17 1.091
C4: C2 1.496, C5 1.379, N10 1.352
C5: C4 1.379, C6 1.410, H18 1.077
C6: C5 1.410, C7 1.497, N9 1.326
C7: C6 1.497, O8 1.409, H19 1.094, H20 1.094
O8: C7 1.409, H21 0.964
N9: C6 1.326, N10 1.348
N10: C4 1.352, N9 1.348, H22 1.004

Aromatic bonds: C4:C5, C4:N10, C5:C6, C6:N9, N9:N10

atom	x (Å)	y (Å)	z (Å)
C1	-0.457	2.614	0.066
C2	0.557	1.611	0.611
C3	1.927	1.821	-0.031
C4	0.083	0.207	0.405
C5	-0.203	-0.511	-0.737
C6	-0.603	-1.784	-0.281
C7	-1.034	-2.986	-1.062
O8	-1.355	-4.075	-0.228
N9	-0.568	-1.856	1.043
N10	-0.148	-0.637	1.435
H11	-0.118	3.635	0.243
H12	-1.433	2.486	0.532
H13	-0.579	2.480	-1.009
H14	0.653	1.770	1.689
H15	2.281	2.837	0.146
H16	2.661	1.123	0.366
H17	1.864	1.667	-1.109
H18	-0.136	-0.167	-1.755
H19	-1.905	-2.728	-1.671
H20	-0.233	-3.278	-1.747
H21	-1.209	-3.783	0.679
H22	-0.047	-0.444	2.415